Bond strengths of C#CCC=NCO, calculated (isolated molecules, 298.15 K, ±0.019 eV)

bond	radicals formed	bond dissociation enthalpy (eV)
C-N	C#CCC=[N] + [CH2]O	3.266
C-H	C#CCC=N[CH]O + [H]	3.404
C-C	C#C[CH2] + [CH]=NCO	3.410
C-H	C#C[CH]C=NCO + [H]	3.507
C-O	C#CCC=N[CH2] + [OH]	3.695
C-H	C#CC[C]=NCO + [H]	4.285
O-H	C#CCC=NC[O] + [H]	4.516
C-C	[C]#C + [CH2]C=NCO	4.893
C-H	[C]#CCC=NCO + [H]	5.791